A relaxed molecule: computed positions (Å); atoms in no particular order

| atom | x (Å) | y (Å) | z (Å) |
| --- | --- | --- | --- |
| C1 | 0.251 | -0.849 | -1.246 |
| H2 | 0.374 | -1.381 | -2.180 |
| H3 | -0.921 | 0.737 | -2.098 |
| Br4 | -0.146 | 1.232 | 2.817 |
| H5 | 1.174 | -1.225 | 1.850 |
| N6 | 0.831 | -1.400 | -0.177 |
| C7 | 0.700 | -0.772 | 0.990 |
| C8 | -0.011 | 0.416 | 1.124 |
| C9 | -0.474 | 0.336 | -1.200 |
| C10 | -0.612 | 0.990 | 0.017 |
| H11 | -1.166 | 1.913 | 0.103 |

Bonds of each atom but hydrogen, with their lengths:
C1: H2 1.082, N6 1.335, C9 1.390
Br4: C8 1.884
N6: C1 1.335, C7 1.332
C7: H5 1.081, N6 1.332, C8 1.391
C8: Br4 1.884, C7 1.391, C10 1.384
C9: C1 1.390, H3 1.080, C10 1.388
C10: C8 1.384, C9 1.388, H11 1.080

Aromatic bonds: C1:N6, C1:C9, N6:C7, C7:C8, C8:C10, C9:C10

SMILES: Brc1cccnc1

Atoms in the order of the SMILES: Br4, C8, C10, C9, C1, N6, C7